**Computed heats of reaction (gas phase, 298.15 K, from a machine-learned potential, ±0.6 kcal/mol)**

reaction: type, ΔH (kcal/mol), ΔG (kcal/mol)
CN(C=O)CC1CO1 + OO ⇌ CN(CC1CO1)C(=O)O + O: oxidation of the C(=O)-H group with hydrogen peroxide, -81.7, -80.9
CN(C=O)CC1CO1 + ClCl ⇌ CN(C=O)CC1(Cl)CO1 + Cl: chlorination of a saturated carbon, -31.7, -31.0
CN(C=O)CC1CO1 + ClCl ⇌ CN(C=O)CC1OC1Cl + Cl: chlorination of a saturated carbon, -30.0, -29.8
CN(C=O)CC1CO1 + O ⇌ CNCC1CO1 + O=CO: hydrolysis of the C(=O)-N bond, 9.0, 7.7
CN(C=O)CC1CO1 + C ⇌ CC1CO1 + CN(C)C=O: exchange of groups with methane, 4.1, 1.4
CN(C=O)CC1CO1 + O ⇌ CN(C=O)CC(O)CO: opening of the epoxide with water, -24.9, -13.1